Acidities, computed (gas phase, 298.15 K, ±1.9 kJ/mol)

CN1CCOC(N)C1

ion formed,atom,deprotonation enthalpy (kJ/mol)
CN1CCOC([NH-])C1,N,1615

CN1CCOC(O)C1

ion formed,atom,deprotonation enthalpy (kJ/mol)
CN1CCOC([O-])C1,O,1530

COC1CN(N)CCO1

ion formed,atom,deprotonation enthalpy (kJ/mol)
COC1CN([NH-])CCO1,N,1622